Computed positions (Å), relaxed positions (Å), forces (eV/Å, ±0.009) and work on the way back, half of force times distance (eV), distorted molecules. Atoms in the order of the SMILES, hydrogens last

## CS(=O)(=O)/C=C\[C@H]1C[C@H]1CCO

atom x y z x0 y0 z0 Fx Fy Fz work
C1 2.118 -0.616 -2.416 2.154 -0.565 -2.417 1.512 4.183 -0.334 0.134
S2 1.757 -1.511 -1.036 1.773 -1.497 -0.969 -1.197 1.920 2.659 0.093
O3 2.776 -2.418 -0.744 2.789 -2.491 -0.788 1.986 -2.467 -0.317 0.110
O4 0.393 -1.936 -1.083 0.395 -1.909 -1.068 -0.449 -0.227 -0.353 -0.006
C5 1.980 -0.313 0.231 1.927 -0.291 0.290 -3.476 0.301 1.618 0.143
C6 1.021 -0.023 1.189 1.003 -0.015 1.215 2.229 0.187 -1.284 -0.036
C7 -0.266 -0.652 1.423 -0.285 -0.694 1.453 -0.483 -2.466 -0.167 0.054
C8 -1.148 -0.201 2.567 -1.138 -0.199 2.594 1.872 2.046 -0.310 0.007
C9 -1.549 0.068 1.137 -1.596 0.035 1.190 -1.531 -2.989 1.426 0.123
C10 -1.577 1.366 0.561 -1.637 1.411 0.579 -2.845 2.880 -0.085 0.149
C11 -1.748 1.321 -0.931 -1.809 1.358 -0.932 -1.691 0.680 -0.700 0.065
O12 -0.754 0.632 -1.603 -0.732 0.725 -1.598 0.552 6.585 -2.437 0.306
H13 2.107 -1.293 -3.205 2.091 -1.272 -3.244 0.146 -1.030 -1.650 0.020
H14 3.171 -0.119 -2.275 3.164 -0.176 -2.332 -1.864 -1.238 -0.349 0.052
H15 1.394 0.249 -2.591 1.417 0.227 -2.524 0.677 -1.426 0.389 0.037
H16 2.879 0.232 0.249 2.866 0.244 0.257 1.062 0.378 -0.190 -0.005
H17 1.295 0.762 1.893 1.249 0.794 1.896 0.055 -0.081 -0.109 -0.003
H18 -0.282 -1.756 1.227 -0.306 -1.749 1.238 -0.034 1.270 0.106 0.005
H19 -0.717 0.618 3.182 -0.763 0.657 3.136 -0.449 -0.347 -0.708 0.020
H20 -1.560 -0.934 3.179 -1.658 -0.929 3.195 -1.032 -1.195 0.497 0.052
H21 -2.436 -0.542 0.811 -2.388 -0.622 0.848 1.170 0.271 0.211 0.021
H22 -0.721 1.944 0.785 -0.729 1.966 0.821 0.910 0.733 0.471 0.013
H23 -2.543 1.917 0.982 -2.480 1.968 0.998 1.986 -0.742 -0.799 0.037
H24 -1.780 2.366 -1.335 -1.862 2.367 -1.337 0.138 -0.938 0.246 -0.006
H25 -2.743 0.860 -1.166 -2.754 0.856 -1.172 0.556 0.350 0.192 -0.004
H26 -0.693 -0.203 -1.380 -0.693 -0.202 -1.331 0.203 -6.632 1.975 0.045

Sum of the work: 1.425 eV. Energy above the relaxed shape: 1.393 eV

## N#C/C=C/C(=O)Cc1ccc(C#N)cc1

atom x y z x0 y0 z0 Fx Fy Fz work
N1 -3.077 3.348 2.731 -3.040 3.294 2.714 -13.555 24.155 0.682 -0.909
C2 -2.585 2.467 2.700 -2.454 2.294 2.741 15.591 -27.568 -0.382 3.398
C3 -1.749 1.091 2.775 -1.739 1.060 2.786 -4.191 3.119 0.689 -0.066
C4 -0.722 0.882 2.024 -0.632 0.852 2.063 1.389 -5.457 3.216 0.207
C5 0.133 -0.448 2.244 0.085 -0.453 2.159 -3.672 -1.865 -0.050 0.095
O6 -0.311 -1.495 2.808 -0.327 -1.351 2.860 1.168 3.733 -1.097 0.231
C7 1.314 -0.563 1.357 1.330 -0.594 1.309 -6.307 -8.156 -2.371 0.133
C8 0.910 -0.544 -0.138 0.966 -0.538 -0.153 1.749 1.567 -1.385 0.064
C9 0.241 -1.563 -0.736 0.163 -1.541 -0.701 -0.270 -1.392 4.639 0.076
C10 -0.149 -1.612 -1.987 -0.206 -1.502 -2.036 -0.353 3.723 -6.198 0.367
C11 0.224 -0.498 -2.865 0.225 -0.445 -2.841 0.901 1.129 2.153 0.056
C12 -0.267 -0.385 -4.209 -0.155 -0.395 -4.223 -0.531 -0.627 -5.007 0.008
N13 -0.514 -0.405 -5.405 -0.462 -0.355 -5.339 0.892 0.272 5.428 0.209
C14 1.093 0.656 -2.292 1.025 0.564 -2.305 -5.189 -8.336 -2.190 0.574
C15 1.429 0.462 -1.060 1.388 0.511 -0.966 0.079 -0.003 5.501 0.257
H16 -2.155 0.280 3.367 -2.118 0.277 3.430 -0.045 0.387 0.340 0.009
H17 -0.312 1.501 1.405 -0.238 1.619 1.409 2.135 3.770 -3.522 0.294
H18 1.619 -1.619 1.527 1.799 -1.542 1.564 0.692 1.016 0.146 0.104
H19 1.931 0.106 1.423 2.020 0.218 1.549 7.056 6.898 1.424 0.790
H20 -0.106 -2.334 -0.067 -0.173 -2.358 -0.075 -0.134 -0.385 0.131 0.009
H21 -0.904 -2.220 -2.423 -0.825 -2.279 -2.459 -0.098 -1.071 0.128 0.025
H22 1.318 1.340 -2.934 1.357 1.375 -2.934 1.648 4.324 -3.279 0.108
H23 1.944 1.283 -0.653 2.014 1.291 -0.552 1.046 0.766 1.005 0.090

Sum of the work: 6.131 eV. Energy above the relaxed shape: 5.812 eV

## O=CCC(=O)OP(=O)(O)O

atom x y z x0 y0 z0 Fx Fy Fz work
O1 0.439 -0.690 -1.939 0.419 -0.722 -1.936 -1.021 0.437 0.197 0.004
C2 -0.654 -0.160 -2.089 -0.638 -0.164 -2.110 1.192 -0.610 -1.567 0.027
C3 -1.512 0.381 -1.012 -1.499 0.389 -0.997 0.858 0.404 1.199 0.016
C4 -0.835 0.100 0.339 -0.860 0.119 0.332 -0.347 1.735 -2.078 0.028
O5 -1.260 -0.682 1.111 -1.239 -0.698 1.126 -0.276 -1.379 1.616 0.020
O6 0.261 0.871 0.498 0.244 0.882 0.495 -0.426 -0.178 0.165 0.002
P7 1.522 0.312 1.387 1.530 0.322 1.350 2.592 2.345 -3.142 0.080
O8 2.550 1.362 1.383 2.570 1.319 1.382 -1.065 -1.428 0.151 0.020
O9 1.005 -0.102 2.725 0.967 -0.099 2.743 -2.446 -1.585 2.540 0.067
O10 1.779 -1.044 0.635 1.800 -1.048 0.629 0.175 -0.122 0.137 0.002
H11 -1.035 -0.048 -3.136 -1.040 -0.033 -3.124 0.038 -0.028 0.622 0.003
H12 -2.490 -0.062 -1.036 -2.484 -0.072 -1.045 -0.432 -0.251 -0.039 0.000
H13 -1.608 1.460 -1.166 -1.609 1.463 -1.159 0.000 -0.078 0.003 0.000
H14 0.163 -0.640 2.641 0.175 -0.647 2.644 1.154 0.678 0.195 0.005
H15 1.666 -0.991 -0.325 1.666 -1.012 -0.329 0.005 0.059 0.003 -0.001

Sum of the work: 0.274 eV. Energy above the relaxed shape: 0.269 eV

## O=C(CCCO)O/N=C/C(F)(F)F

atom x y z x0 y0 z0 Fx Fy Fz work
O1 -1.433 0.837 -0.029 -1.447 0.833 -0.019 0.846 -0.548 -0.497 -0.007
C2 -0.367 0.485 -0.481 -0.391 0.501 -0.462 -1.552 1.195 0.428 0.032
C3 -0.123 -0.062 -1.854 -0.128 -0.101 -1.815 -0.206 -3.002 1.487 0.088
C4 -1.314 -0.937 -2.310 -1.319 -0.906 -2.315 0.063 1.438 -1.162 0.025
C5 -1.389 -2.284 -1.647 -1.411 -2.260 -1.633 -0.212 0.861 1.643 0.024
O6 -1.339 -2.163 -0.176 -1.323 -2.171 -0.220 1.353 -1.374 -1.868 0.057
O7 0.806 0.661 0.178 0.811 0.659 0.197 0.266 -0.070 0.168 0.002
N8 0.649 1.329 1.425 0.664 1.333 1.415 -2.493 -0.311 -2.157 -0.009
C9 1.725 1.263 2.001 1.771 1.303 2.033 2.640 1.041 3.112 0.131
C10 1.811 1.991 3.356 1.862 1.993 3.363 3.639 -1.668 -0.721 0.089
F11 2.814 2.917 3.320 2.832 2.914 3.323 -0.342 -0.460 -0.355 -0.003
F12 2.189 1.106 4.316 2.196 1.108 4.309 -0.109 0.022 -0.446 0.001
F13 0.775 2.562 3.737 0.740 2.586 3.724 -3.242 1.553 0.798 0.070
H14 0.081 0.712 -2.512 0.080 0.737 -2.483 0.267 1.539 -1.189 0.002
H15 0.767 -0.708 -1.783 0.777 -0.706 -1.767 -0.126 0.336 -0.165 -0.002
H16 -1.229 -1.070 -3.414 -1.235 -1.062 -3.391 -0.019 -0.094 0.696 0.008
H17 -2.225 -0.322 -2.175 -2.231 -0.332 -2.141 0.259 -0.542 0.142 0.004
H18 -0.548 -2.892 -1.941 -0.570 -2.886 -1.932 0.254 -0.190 0.205 -0.002
H19 -2.299 -2.770 -1.959 -2.330 -2.771 -1.937 -0.354 -0.357 0.011 0.006
H20 -2.021 -1.596 0.119 -2.015 -1.581 0.091 -1.122 0.934 0.195 0.001
H21 2.640 0.806 1.678 2.664 0.809 1.666 0.190 -0.302 -0.324 0.004

Sum of the work: 0.522 eV. Energy above the relaxed shape: 0.509 eV